Enthalpies of isomers (calculated, gas phase, 298.15 K, ±0.2 kcal/mol)

C4H6FN

isomer: relative enthalpy (kcal/mol)
- N/C=C/C=C\F: 0.0
- N/C=C\C=C/F: 0.4
- N/C=C/C=C/F: 1.1
- N/C=C\C=C\F: 1.2

C7H9NO5

- COC(=O)[C@H]1C(=O)N[C@@H]1OC(C)=O: 0.0
- COC(=O)[C@H]1C(=O)N[C@H]1OC(C)=O: 2.2